C52 fullerenes with a closed shell (±4 kcal/mol), computed

| cage | pairs of pentagons that share an edge | roundness (shortest over longest axis) | energy above the lowest C52 cage with a closed shell (kcal/mol) |
| --- | --- | --- | --- |
| C52 no. 399 | 7 | 0.79 | 44.3 |
| C52 no. 378 | 6 | 0.82 | 13.5 |
| C52 no. 22 | 13 | 0.60 | 164.8 |
| C52 no. 101 | 9 | 0.70 | 79.4 |
| C52 no. 394 | 10 | 0.62 | 165.7 |
| C52 no. 381 | 7 | 0.85 | 37.6 |
| C52 no. 162 | 10 | 0.68 | 104.6 |
| C52 no. 61 | 12 | 0.62 | 165.6 |
| C52 no. 310 | 8 | 0.80 | 63.1 |
| C52 no. 155 | 9 | 0.75 | 79.3 |
| C52 no. 272 | 9 | 0.80 | 82.9 |
| C52 no. 225 | 11 | 0.81 | 115.2 |
| C52 no. 214 | 9 | 0.76 | 72.7 |
| C52 no. 196 | 11 | 0.61 | 177.8 |
| C52 no. 88 | 12 | 0.65 | 153.0 |
| C52 no. 289 | 9 | 0.78 | 94.0 |
| C52 no. 193 | 10 | 0.70 | 105.6 |
| C52 no. 144 | 9 | 0.70 | 76.5 |
| C52 no. 63 | 10 | 0.67 | 114.1 |
| C52 no. 409 | 8 | 0.86 | 63.9 |
| C52 no. 404 | 7 | 0.80 | 55.0 |
| C52 no. 68 | 10 | 0.69 | 115.3 |
| C52 no. 330 | 7 | 0.80 | 37.1 |
| C52 no. 157 | 10 | 0.68 | 110.8 |
| C52 no. 410 | 7 | 0.80 | 53.8 |
| C52 no. 197 | 11 | 0.69 | 119.6 |
| C52 no. 371 | 8 | 0.83 | 54.3 |
| C52 no. 160 | 10 | 0.67 | 108.3 |
| C52 no. 205 | 8 | 0.73 | 66.4 |
| C52 no. 23 | 11 | 0.62 | 127.2 |

* * *

Isomers of C52 with a closed shell (machine-learned potential, ±4 kcal/mol)

cage	pairs of pentagons that share an edge	roundness (shortest over longest axis)	energy above the lowest C52 cage with a closed shell (kcal/mol)
C52 no. 366	7	0.75	48.6
C52 no. 161	9	0.69	86.3
C52 no. 219	9	0.78	87.7
C52 no. 122	10	0.62	126.9
C52 no. 128	11	0.62	136.5
C52 no. 29	12	0.60	138.4
C52 no. 51	11	0.65	139.2
C52 no. 27	11	0.60	140.7